## Calculated conformers (gas phase, atoms numbered as in the SMILES, hydrogens last, ±0.4 kJ/mol)

### C=CC/C=C/C=C\c1ccncc1

conformer: shape | ΔE (kJ/mol)
1: C1-C2-C3-C4 117°; C2-C3-C4-C5 -8°; C4-C5-C6-C7 176°; C6-C7-C8-C9 -39° | 0.00
2: C1-C2-C3-C4 114°; C2-C3-C4-C5 115°; C4-C5-C6-C7 -177°; C6-C7-C8-C9 41° | 0.24
3: C1-C2-C3-C4 -10°; C2-C3-C4-C5 114°; C4-C5-C6-C7 175°; C6-C7-C8-C9 -39° | 0.59
4: C1-C2-C3-C4 11°; C2-C3-C4-C5 -119°; C4-C5-C6-C7 175°; C6-C7-C8-C9 -39° | 0.99

### C=CC/C=C\C=C/c1ccncc1

1: C1-C2-C3-C4 10°; C2-C3-C4-C5 -93°; C4-C5-C6-C7 -175°; C6-C7-C8-C9 39° | 0.00
2: C1-C2-C3-C4 115°; C2-C3-C4-C5 112°; C4-C5-C6-C7 173°; C6-C7-C8-C9 143° | 0.47
3: C1-C2-C3-C4 122°; C2-C3-C4-C5 -110°; C4-C5-C6-C7 -173°; C6-C7-C8-C9 40° | 2.12
4: C1-C2-C3-C4 -124°; C2-C3-C4-C5 114°; C4-C5-C6-C7 -174°; C6-C7-C8-C9 40° | 2.34

### C=CC/C=C\C=C\c1ccncc1

1: C1-C2-C3-C4 11°; C2-C3-C4-C5 -94°; C4-C5-C6-C7 -179°; C6-C7-C8-C9 -174° | 0.00
2: C1-C2-C3-C4 -12°; C2-C3-C4-C5 100°; C4-C5-C6-C7 180°; C6-C7-C8-C9 -7° | 0.09
3: C1-C2-C3-C4 11°; C2-C3-C4-C5 -103°; C4-C5-C6-C7 -180°; C6-C7-C8-C9 3° | 0.15
4: C1-C2-C3-C4 117°; C2-C3-C4-C5 108°; C4-C5-C6-C7 -179°; C6-C7-C8-C9 7° | 0.42
5: C1-C2-C3-C4 120°; C2-C3-C4-C5 119°; C4-C5-C6-C7 179°; C6-C7-C8-C9 170° | 0.56

### CC#C/C=C\C=C/C(=O)OC

1: C4-C5-C6-C7 180°; C6-C7-C8-O9 0°; C7-C8-O10-C11 180° | 0.00
2: C4-C5-C6-C7 179°; C6-C7-C8-O9 -179°; C7-C8-O10-C11 180° | 6.86
3: C4-C5-C6-C7 180°; C6-C7-C8-O9 -180°; C7-C8-O10-C11 180° | 6.86
4: C4-C5-C6-C7 44°; C6-C7-C8-O9 -144°; C7-C8-O10-C11 -177° | 20.89
5: C4-C5-C6-C7 48°; C6-C7-C8-O9 36°; C7-C8-O10-C11 -180° | 25.55